Calculated conformers (isolated molecules, atoms numbered as in the SMILES, hydrogens last, machine-learned potential, ±0.4 kJ/mol)

Cl/C=C/C=C/C=C/c1ccc(Cl)cc1:

| conformer | shape | ΔE (kJ/mol) |
| --- | --- | --- |
| 1 | C2-C3-C4-C5 180°; C4-C5-C6-C7 180°; C6-C7-C8-C9 0° | 0.0 |
| 2 | C2-C3-C4-C5 31°; C4-C5-C6-C7 -179°; C6-C7-C8-C9 3° | 13.2 |
| 3 | C2-C3-C4-C5 -179°; C4-C5-C6-C7 26°; C6-C7-C8-C9 12° | 13.8 |
| 4 | C2-C3-C4-C5 34°; C4-C5-C6-C7 30°; C6-C7-C8-C9 14° | 26.2 |

Cl/C=C/C=C\C=C/c1ccc(Cl)cc1:

| conformer | shape | ΔE (kJ/mol) |
| --- | --- | --- |
| 1 | C2-C3-C4-C5 -179°; C4-C5-C6-C7 -173°; C6-C7-C8-C9 39° | 0.0 |
| 2 | C2-C3-C4-C5 -36°; C4-C5-C6-C7 168°; C6-C7-C8-C9 -35° | 10.1 |
| 3 | C2-C3-C4-C5 171°; C4-C5-C6-C7 -49°; C6-C7-C8-C9 141° | 10.6 |

Cl/C=C/C=C\C=C\c1ccc(Cl)cc1:

| conformer | shape | ΔE (kJ/mol) |
| --- | --- | --- |
| 1 | C2-C3-C4-C5 180°; C4-C5-C6-C7 180°; C6-C7-C8-C9 180° | 0.0 |
| 2 | C2-C3-C4-C5 42°; C4-C5-C6-C7 -175°; C6-C7-C8-C9 5° | 12.2 |
| 3 | C2-C3-C4-C5 -174°; C4-C5-C6-C7 39°; C6-C7-C8-C9 14° | 13.7 |

O=Cc1cc(C(F)(F)F)no1:

| conformer | shape | ΔE (kJ/mol) |
| --- | --- | --- |
| 1 | O1-C2-C3-C4 0°; C4-C5-C6-F7 0° | 0.0 |
| 2 | O1-C2-C3-C4 180°; C4-C5-C6-F7 0° | 5.7 |

13
O=Cc1cc(C(F)(F)F)no1 conformer 1, 0.0 kJ/mol
O 1.8369 -1.9328 2.1512
C 0.8464 -1.2599 2.3015
C 0.2415 -0.5081 1.1898
C 0.5673 -0.3756 -0.1225
C -0.4408 0.4885 -0.6034
C -0.6201 1.0104 -1.9997
F 0.3451 0.5289 -2.7859
F -0.5566 2.3380 -2.0389
F -1.7897 0.6420 -2.5140
N -1.2912 0.8423 0.3298
O -0.8632 0.2116 1.4713
H 0.3343 -1.1650 3.2698
H 1.3902 -0.8204 -0.6490

13
O=Cc1cc(C(F)(F)F)no1 conformer 2, 5.7 kJ/mol
O 0.6054 2.2440 2.8575
C 1.0873 1.5702 1.9827
C 0.2923 0.7962 1.0144
C 0.6782 0.0025 -0.0205
C -0.5557 -0.4408 -0.5484
C -0.7874 -1.3547 -1.7161
F 0.3878 -1.7189 -2.2373
F -1.4929 -0.7606 -2.6730
F -1.4344 -2.4583 -1.3556
N -1.5796 0.0424 0.1094
O -1.0483 0.8282 1.1019
H 2.1748 1.4800 1.8381
H 1.6726 -0.2304 -0.3532

CC(C)CC(=O)OC(=O)CCF:

| conformer | shape | ΔE (kJ/mol) |
| --- | --- | --- |
| 1 | C1-C2-C4-C5 -171°; C2-C4-C5-O6 26°; C4-C5-O7-C8 -42°; C5-O7-C8-O9 -16°; O7-C8-C10-C11 -51° | 0.0 |
| 2 | C1-C2-C4-C5 67°; C2-C4-C5-O6 18°; C4-C5-O7-C8 78°; C5-O7-C8-O9 2°; O7-C8-C10-C11 -178° | 0.5 |
| 3 | C1-C2-C4-C5 -167°; C2-C4-C5-O6 8°; C4-C5-O7-C8 154°; C5-O7-C8-O9 -30°; O7-C8-C10-C11 173° | 0.8 |
| 4 | C1-C2-C4-C5 -62°; C2-C4-C5-O6 -72°; C4-C5-O7-C8 -170°; C5-O7-C8-O9 -144°; O7-C8-C10-C11 143° | 2.1 |
| 5 | C1-C2-C4-C5 -64°; C2-C4-C5-O6 3°; C4-C5-O7-C8 172°; C5-O7-C8-O9 141°; O7-C8-C10-C11 -148° | 5.1 |

COC(=O)n1nnnc1C#N:

| conformer | shape | ΔE (kJ/mol) |
| --- | --- | --- |
| 1 | C1-O2-C3-O4 0°; O2-C3-N5-N6 0° | 0.0 |
| 2 | C1-O2-C3-O4 0°; O2-C3-N5-N6 180° | 1.7 |

14
COC(=O)n1nnnc1C#N conformer 1, 0.0 kJ/mol
C -1.4853 -0.7883 2.1371
O -1.0377 0.1615 1.1473
C -0.1329 -0.3183 0.3287
O 0.3543 -1.4077 0.3034
N 0.2489 0.6793 -0.6182
N -0.2519 1.9362 -0.6478
N 0.3186 2.5353 -1.6264
N 1.2003 1.7163 -2.2713
C 1.1433 0.5741 -1.6334
C 1.9000 -0.5839 -1.9653
N 2.5355 -1.4994 -2.2726
H -1.9404 -1.6421 1.6449
H -0.6435 -1.1142 2.7400
H -2.2089 -0.2488 2.7335

14
COC(=O)n1nnnc1C#N conformer 2, 1.7 kJ/mol
C 1.6393 -1.4287 -1.1165
O 0.8280 -0.4769 -0.3978
C -0.4650 -0.7319 -0.4313
O -1.0366 -1.6272 -0.9623
N -1.1421 0.2893 0.3119
N -2.4880 0.2635 0.4290
N -2.8193 1.2817 1.1313
N -1.7263 2.0112 1.5020
C -0.6996 1.3836 0.9868
C 0.6530 1.8017 1.1283
N 1.7421 2.1659 1.2611
H 1.5005 -2.4188 -0.6942
H 1.3577 -1.4288 -2.1647
H 2.6565 -1.0846 -0.9836